## Reaction enthalpies from bond strengths, computed (isolated molecules, 298.15 K, bond dissociation enthalpies in kcal/mol, machine-learned potential, ±0.4 kcal/mol)

C=CN + chlorine (ClCl) -> hydrogen chloride (Cl) + C=C(N)Cl; broken H-C in C=CN 107.1, Cl-Cl in chlorine (ClCl) 57.8; formed H-Cl in hydrogen chloride (Cl) 103.0, C-Cl in C=C(N)Cl 92.0; ΔH 164.9 - 195.0 = -30.1 kcal/mol